Bonds broken and formed (calculated, isolated molecules, 298.15 K, bond dissociation enthalpies in kcal/mol, ±0.5 kcal/mol)

CCc1ccc2cc(N)oc2c1 + hydrogen, [H][H] -> Nc1cc2ccccc2o1 + ethane, CC: ΔH -7.8 kcal/mol
  broken: C-C in CCc1ccc2cc(N)oc2c1 102.3, H-H in hydrogen, [H][H] 104.1
  formed: C-H in Nc1cc2ccccc2o1 113.2, C-H in ethane, CC 101.0